# Bond dissociation enthalpies of CC(C)c1cc(S)[nH]n1 (calculated, gas phase, 298.15 K, machine-learned potential, ±0.02 eV)

bond: radicals formed | bond dissociation enthalpy (eV)
C-H: CC(C)c1[c]c(S)[nH]n1 + hydrogen atom, [H] | 5.239
C-C: isopropyl radical, C[CH]C + Sc1c[c]n[nH]1 | 4.622
C-H: [CH2]C(C)c1cc(S)[nH]n1 + hydrogen atom, [H] | 4.402
N-H: CC(C)C1=N[N]C(S)=C1 + hydrogen atom, [H] | 4.189
C-S: CC(C)c1c[c][nH]n1 + sulfanyl radical, [SH] | 4.061
C-H: C[C](C)c1cc(S)[nH]n1 + hydrogen atom, [H] | 3.770
C-C: methyl radical, [CH3] + C[CH]c1cc(S)[nH]n1 | 3.395
S-H: CC(C)c1cc([S])[nH]n1 + hydrogen atom, [H] | 3.264